Proton affinities of O=C1NCC1OC(F)(F)F, computed (gas phase, 298.15 K, from a machine-learned potential, ±0.5 kcal/mol)

| ion formed | atom | proton affinity (kcal/mol) |
| --- | --- | --- |
| [OH+]=C1NCC1OC(F)(F)F | O | 198.9 |
| O=C1NCC1[OH+]C(F)(F)F | O | 161.5 |